Computed bond dissociation enthalpy by substituent (isolated molecules, 298.15 K, ±2 kJ/mol)

substituent	molecule	product	bond dissociation enthalpy (kJ/mol)
4-chlorophenyl	NCC(CC(=O)O)Cc1ccc(Cl)cc1	NCC([CH]c1ccc(Cl)cc1)CC(=O)O + [H]	371
4-methoxyphenyl	COc1ccc(CC(CN)CC(=O)O)cc1	COc1ccc([CH]C(CN)CC(=O)O)cc1 + [H]	373
nitro	NCC(CC(=O)O)C[N+](=O)[O-]	NCC([CH][N+](=O)[O-])CC(=O)O + [H]	407
chloro	NCC(CCl)CC(=O)O	NCC([CH]Cl)CC(=O)O + [H]	411
cyanomethyl	N#CCCC(CN)CC(=O)O	N#CC[CH]C(CN)CC(=O)O + [H]	419
H	CC(CN)CC(=O)O	[CH2]C(CN)CC(=O)O + [H]	427

substituent	molecule	product	bond dissociation enthalpy (kJ/mol)
tert-butyl	CC(=O)c1ccc(C(C)(C)C)s1	CC(=O)c1c[c]c(C(C)(C)C)s1 + [H]	480
carbamoyl	CC(=O)c1ccc(C(N)=O)s1	CC(=O)c1c[c]c(C(N)=O)s1 + [H]	481
acetyl	CC(=O)c1ccc(C(C)=O)s1	CC(=O)c1[c]cc(C(C)=O)s1 + [H]	482
cyclopropyl	CC(=O)c1ccc(C2CC2)s1	CC(=O)c1c[c]c(C2CC2)s1 + [H]	482
isopropyl	CC(=O)c1ccc(C(C)C)s1	CC(=O)c1c[c]c(C(C)C)s1 + [H]	482
ethyl	CCc1ccc(C(C)=O)s1	CCc1[c]cc(C(C)=O)s1 + [H]	483
methyl	CC(=O)c1ccc(C)s1	CC(=O)c1c[c]c(C)s1 + [H]	483
hydroxymethyl	CC(=O)c1ccc(CO)s1	CC(=O)c1c[c]c(CO)s1 + [H]	483
dimethylamino	CC(=O)c1ccc(N(C)C)s1	CC(=O)c1c[c]c(N(C)C)s1 + [H]	483
benzyl	CC(=O)c1ccc(Cc2ccccc2)s1	CC(=O)c1c[c]c(Cc2ccccc2)s1 + [H]	483
H	2-acetylthiophene (CC(=O)c1cccs1)	CC(=O)c1c[c]cs1 + [H]	484
methoxy	COc1ccc(C(C)=O)s1	COc1[c]cc(C(C)=O)s1 + [H]	486
mercapto	CC(=O)c1ccc(S)s1	CC(=O)c1c[c]c(S)s1 + [H]	487
hydroxy	CC(=O)c1ccc(O)s1	CC(=O)c1c[c]c(O)s1 + [H]	487
ethynyl	C#Cc1ccc(C(C)=O)s1	C#Cc1[c]cc(C(C)=O)s1 + [H]	488
bromo	CC(=O)c1ccc(Br)s1	CC(=O)c1c[c]c(Br)s1 + [H]	489
carboxy	CC(=O)c1ccc(C(=O)O)s1	CC(=O)c1c[c]c(C(=O)O)s1 + [H]	489
trifluoromethyl	CC(=O)c1ccc(C(F)(F)F)s1	CC(=O)c1c[c]c(C(F)(F)F)s1 + [H]	489
methoxycarbonyl	COC(=O)c1ccc(C(C)=O)s1	COC(=O)c1[c]cc(C(C)=O)s1 + [H]	490
cyano	CC(=O)c1ccc(C#N)s1	CC(=O)c1c[c]c(C#N)s1 + [H]	490